Relaxed molecules: calculated positions (bohr); atoms in the order of the SMILES, hydrogens last

## CC(=O)C[C@H]1CC[C@H]1c1ccco1

Bonds of each atom but hydrogen, with their lengths:
C1: C2 2.845, H14 2.063, H15 2.060, H16 2.051
C2: C1 2.845, O3 2.290, C4 2.861
O3: C2 2.290
C4: C2 2.861, C5 2.853, H17 2.072, H18 2.066
C5: C4 2.853, C6 2.918, C8 2.956, H19 2.058
C6: C5 2.918, C7 2.920, H20 2.057, H21 2.057
C7: C6 2.920, C8 2.932, H22 2.056, H23 2.055
C8: C5 2.956, C7 2.932, C9 2.796, H24 2.054
C9: C8 2.796, C10 2.569, O13 2.587
C10: C9 2.569, C11 2.707, H25 2.033
C11: C10 2.707, C12 2.559, H26 2.034
C12: C11 2.559, O13 2.572, H27 2.031
O13: C9 2.587, C12 2.572

atom x y z
C1 -3.638 4.166 1.888
C2 -1.950 2.088 2.851
O3 -0.320 2.475 4.412
C4 -2.385 -0.517 1.750
C5 -0.145 -2.245 2.115
C6 -0.065 -4.787 0.685
C7 2.762 -4.314 0.129
C8 2.389 -1.484 0.797
C9 2.063 0.223 -1.393
C10 2.528 2.726 -1.736
C11 1.627 3.353 -4.210
C12 0.678 1.186 -5.185
O13 0.919 -0.744 -3.502
H14 -3.147 4.547 -0.079
H15 -5.611 3.576 1.926
H16 -3.381 5.866 3.007
H17 -4.072 -1.298 2.664
H18 -2.855 -0.326 -0.253
H19 0.222 -2.512 4.122
H20 -1.186 -4.713 -1.038
H21 -0.556 -6.479 1.746
H22 3.985 -5.236 1.500
H23 3.428 -4.729 -1.770
H24 3.777 -0.641 2.055
H25 3.396 3.961 -0.374
H26 1.698 5.160 -5.141
H27 -0.166 0.708 -6.969

## Cc1ccc(NC(=S)Nc2ccco2)cc1

Bonds of each atom but hydrogen, with their lengths:
C1: C2 2.838, H17 2.060, H18 2.059, H19 2.055
C2: C1 2.838, C3 2.638, C16 2.632
C3: C2 2.638, C4 2.621, H20 2.046
C4: C3 2.621, C5 2.634, H21 2.044
C5: C4 2.634, N6 2.674, C15 2.634
N6: C5 2.674, C7 2.583, H22 1.900
C7: N6 2.583, S8 3.133, N9 2.559
S8: C7 3.133
N9: C7 2.559, C10 2.618, H23 1.907
C10: N9 2.618, C11 2.563, O14 2.567
C11: C10 2.563, C12 2.717, H24 2.025
C12: C11 2.717, C13 2.551, H25 2.031
C13: C12 2.551, O14 2.590, H26 2.027
O14: C10 2.567, C13 2.590
C15: C5 2.634, C16 2.629, H27 2.045
C16: C2 2.632, C15 2.629, H28 2.044

atom x y z
C1 -5.513 -0.580 -6.832
C2 -4.236 0.460 -4.521
C3 -3.087 2.834 -4.572
C4 -1.852 3.793 -2.468
C5 -1.786 2.405 -0.230
N6 -0.593 3.436 1.930
C7 1.313 2.398 3.331
S8 2.446 3.922 5.823
N9 2.135 0.130 2.476
C10 3.977 -1.414 3.514
C11 5.489 -1.413 5.583
C12 6.926 -3.712 5.402
C13 6.176 -4.897 3.271
O14 4.348 -3.506 2.074
C15 -2.971 0.055 -0.133
C16 -4.151 -0.909 -2.275
H17 -4.125 -1.125 -8.254
H18 -6.756 0.823 -7.684
H19 -6.636 -2.239 -6.374
H20 -3.138 3.940 -6.293
H21 -0.931 5.616 -2.544
H22 -0.966 5.237 2.407
H23 1.386 -0.540 0.855
H24 5.566 0.024 7.008
H25 8.337 -4.369 6.706
H26 6.700 -6.628 2.355
H27 -2.994 -0.994 1.622
H28 -5.057 -2.739 -2.175